Relaxed molecules: calculated positions (Å); atoms in the order of the SMILES, hydrogens last

# C/C(=C\N)c1ccncc1

Bonds of each atom but hydrogen, with their lengths:
C1: C2 1.504, H11 1.090, H12 1.093, H13 1.089
C2: C1 1.504, C3 1.346, C5 1.469
C3: C2 1.346, N4 1.387, H14 1.081
N4: C3 1.387, H15 1.004, H16 1.004
C5: C2 1.469, C6 1.398, C10 1.400
C6: C5 1.398, C7 1.389, H17 1.079
C7: C6 1.389, N8 1.334, H18 1.083
N8: C7 1.334, C9 1.338
C9: N8 1.338, C10 1.385, H19 1.082
C10: C5 1.400, C9 1.385, H20 1.081

Angles: C1–C2–C3 121°, C1–C2–C5 119°, C3–C2–C5 120°, C2–C3–N4 126°, C2–C5–C6 121°, C2–C5–C10 123°, C6–C5–C10 116°, C5–C6–C7 120°, C6–C7–N8 124°, C7–N8–C9 116°, N8–C9–C10 124°, C5–C10–C9 120°

| atom | x (Å) | y (Å) | z (Å) |
| --- | --- | --- | --- |
| C1 | -1.297 | -0.708 | -1.503 |
| C2 | -0.197 | 0.097 | -0.868 |
| C3 | 0.428 | 1.077 | -1.546 |
| N4 | 0.205 | 1.409 | -2.874 |
| C5 | 0.149 | -0.163 | 0.536 |
| C6 | -0.779 | -0.738 | 1.410 |
| C7 | -0.435 | -0.954 | 2.738 |
| N8 | 0.754 | -0.655 | 3.264 |
| C9 | 1.646 | -0.118 | 2.424 |
| C10 | 1.402 | 0.135 | 1.084 |
| H11 | -1.153 | -0.789 | -2.580 |
| H12 | -2.284 | -0.272 | -1.328 |
| H13 | -1.312 | -1.722 | -1.107 |
| H14 | 1.202 | 1.662 | -1.070 |
| H15 | -0.686 | 1.146 | -3.255 |
| H16 | 0.468 | 2.344 | -3.129 |
| H17 | -1.769 | -1.003 | 1.071 |
| H18 | -1.156 | -1.392 | 3.417 |
| H19 | 2.616 | 0.109 | 2.846 |
| H20 | 2.196 | 0.536 | 0.470 |

# Nc1ccc([C@H]2N[C@@H]2OC(F)(F)F)cc1

Bonds of each atom but hydrogen, with their lengths:
N1: C2 1.398, H16 1.006, H17 1.006
C2: N1 1.398, C3 1.394, C15 1.397
C3: C2 1.394, C4 1.389, H18 1.082
C4: C3 1.389, C5 1.392, H19 1.081
C5: C4 1.392, C6 1.484, C14 1.394
C6: C5 1.484, N7 1.481, C8 1.478, H20 1.083
N7: C6 1.481, C8 1.432, H21 1.015
C8: C6 1.478, N7 1.432, O9 1.417, H22 1.081
O9: C8 1.417, C10 1.345
C10: O9 1.345, F11 1.336, F12 1.319, F13 1.335
F11: C10 1.336
F12: C10 1.319
F13: C10 1.335
C14: C5 1.394, C15 1.386, H23 1.083
C15: C2 1.397, C14 1.386, H24 1.083

Angles: N1–C2–C3 121°, N1–C2–C15 121°, C3–C2–C15 119°, C2–C3–C4 121°, C3–C4–C5 121°, C4–C5–C6 122°, C4–C5–C14 119°, C6–C5–C14 120°, C5–C6–N7 118°, C5–C6–C8 122°, N7–C6–C8 58°, C6–N7–C8 61°, C6–C8–N7 61°, C6–C8–O9 118°, N7–C8–O9 115°, C8–O9–C10 115°, O9–C10–F11 113°, O9–C10–F12 108°, O9–C10–F13 112°, F11–C10–F12 108°, F11–C10–F13 107°, F12–C10–F13 109°, C5–C14–C15 121°, C2–C15–C14 120°

| atom | x (Å) | y (Å) | z (Å) |
| --- | --- | --- | --- |
| N1 | -1.793 | 3.539 | -1.816 |
| C2 | -1.219 | 2.485 | -1.099 |
| C3 | -1.990 | 1.710 | -0.234 |
| C4 | -1.408 | 0.700 | 0.522 |
| C5 | -0.043 | 0.444 | 0.432 |
| C6 | 0.596 | -0.657 | 1.194 |
| N7 | -0.243 | -1.411 | 2.153 |
| C8 | 0.235 | -2.074 | 0.977 |
| O9 | 1.226 | -3.058 | 1.216 |
| C10 | 2.013 | -3.336 | 0.161 |
| F11 | 2.749 | -2.288 | -0.221 |
| F12 | 2.831 | -4.312 | 0.506 |
| F13 | 1.313 | -3.724 | -0.907 |
| C14 | 0.728 | 1.225 | -0.427 |
| C15 | 0.152 | 2.233 | -1.184 |
| H16 | -1.300 | 3.783 | -2.658 |
| H17 | -2.779 | 3.432 | -1.987 |
| H18 | -3.051 | 1.905 | -0.147 |
| H19 | -2.012 | 0.108 | 1.195 |
| H20 | 1.631 | -0.505 | 1.475 |
| H21 | 0.312 | -1.696 | 2.953 |
| H22 | -0.503 | -2.377 | 0.247 |
| H23 | 1.792 | 1.042 | -0.508 |
| H24 | 0.767 | 2.834 | -1.842 |

# C=C[C@H](CF)O/C=C/C(N)=O

Bonds of each atom but hydrogen, with their lengths:
C1: C2 1.331, H12 1.080, H13 1.082
C2: C1 1.331, C3 1.499, H14 1.083
C3: C2 1.499, C4 1.512, O6 1.427, H15 1.096
C4: C3 1.512, F5 1.380, H16 1.089, H17 1.089
F5: C4 1.380
O6: C3 1.427, C7 1.343
C7: O6 1.343, C8 1.339, H18 1.081
C8: C7 1.339, C9 1.479, H19 1.079
C9: C8 1.479, N10 1.367, O11 1.219
N10: C9 1.367, H20 1.001, H21 1.005
O11: C9 1.219

Angles: C1–C2–C3 123°, C2–C3–C4 112°, C2–C3–O6 112°, C4–C3–O6 106°, C3–C4–F5 110°, C3–O6–C7 118°, O6–C7–C8 128°, C7–C8–C9 117°, C8–C9–N10 114°, C8–C9–O11 124°, N10–C9–O11 122°

| atom | x (Å) | y (Å) | z (Å) |
| --- | --- | --- | --- |
| C1 | -0.051 | -2.306 | 0.805 |
| C2 | -0.277 | -1.753 | -0.384 |
| C3 | -1.204 | -0.593 | -0.588 |
| C4 | -2.496 | -1.015 | -1.250 |
| F5 | -2.236 | -1.725 | -2.405 |
| O6 | -0.630 | 0.395 | -1.443 |
| C7 | 0.323 | 1.191 | -0.932 |
| C8 | 0.838 | 1.187 | 0.304 |
| C9 | 1.868 | 2.201 | 0.617 |
| N10 | 2.366 | 2.127 | 1.888 |
| O11 | 2.238 | 3.059 | -0.166 |
| H12 | 0.584 | -3.173 | 0.910 |
| H13 | -0.502 | -1.908 | 1.705 |
| H14 | 0.174 | -2.154 | -1.283 |
| H15 | -1.462 | -0.136 | 0.374 |
| H16 | -3.083 | -0.138 | -1.518 |
| H17 | -3.059 | -1.658 | -0.575 |
| H18 | 0.673 | 1.913 | -1.656 |
| H19 | 0.550 | 0.474 | 1.061 |
| H20 | 2.227 | 1.304 | 2.441 |
| H21 | 3.162 | 2.706 | 2.093 |

# O=C1N[C@H]([N+](=O)[O-])[C@@H]1[C@H]1CO1

Bonds of each atom but hydrogen, with their lengths:
O1: C2 1.195
C2: O1 1.195, N3 1.378, C8 1.548
N3: C2 1.378, C4 1.426, H12 1.006
C4: N3 1.426, N5 1.509, C8 1.555, H13 1.086
N5: C4 1.509, O6 1.221, O7 1.214
O6: N5 1.221
O7: N5 1.214
C8: C2 1.548, C4 1.555, C9 1.496, H14 1.088
C9: C8 1.496, C10 1.463, O11 1.426, H15 1.082
C10: C9 1.463, O11 1.433, H16 1.082, H17 1.082
O11: C9 1.426, C10 1.433

Angles: O1–C2–N3 133°, O1–C2–C8 136°, N3–C2–C8 91°, C2–N3–C4 96°, N3–C4–N5 114°, N3–C4–C8 89°, N5–C4–C8 114°, C4–N5–O6 115°, C4–N5–O7 118°, O6–N5–O7 127°, C2–C8–C4 84°, C2–C8–C9 116°, C4–C8–C9 118°, C8–C9–C10 120°, C8–C9–O11 115°, C10–C9–O11 59°, C9–C10–O11 59°, C9–O11–C10 62°

| atom | x (Å) | y (Å) | z (Å) |
| --- | --- | --- | --- |
| O1 | 0.896 | 2.189 | 1.035 |
| C2 | 0.983 | 1.150 | 0.451 |
| N3 | 1.622 | 0.772 | -0.710 |
| C4 | 1.178 | -0.583 | -0.681 |
| N5 | 0.227 | -0.947 | -1.794 |
| O6 | -0.305 | -2.040 | -1.677 |
| O7 | 0.099 | -0.175 | -2.722 |
| C8 | 0.483 | -0.297 | 0.680 |
| C9 | -1.000 | -0.479 | 0.752 |
| C10 | -1.852 | 0.581 | 1.291 |
| O11 | -1.748 | 0.364 | -0.122 |
| H12 | 2.041 | 1.308 | -1.451 |
| H13 | 1.939 | -1.357 | -0.708 |
| H14 | 0.984 | -0.788 | 1.512 |
| H15 | -1.349 | -1.503 | 0.787 |
| H16 | -1.394 | 1.496 | 1.642 |
| H17 | -2.809 | 0.310 | 1.717 |

# Cl/C=C\[C@H]1C[C@@H]1C1CC1

Bonds of each atom but hydrogen, with their lengths:
Cl1: C2 1.730
C2: Cl1 1.730, C3 1.331, H10 1.078
C3: C2 1.331, C4 1.467, H11 1.085
C4: C3 1.467, C5 1.512, C6 1.511, H12 1.080
C5: C4 1.512, C6 1.496, H13 1.080, H14 1.081
C6: C4 1.511, C5 1.496, C7 1.493, H15 1.083
C7: C6 1.493, C8 1.501, C9 1.502, H16 1.083
C8: C7 1.501, C9 1.504, H17 1.079, H18 1.079
C9: C7 1.502, C8 1.504, H19 1.080, H20 1.080

Angles: Cl1–C2–C3 123°, C2–C3–C4 127°, C3–C4–C5 119°, C3–C4–C6 118°, C5–C4–C6 59°, C4–C5–C6 60°, C4–C6–C5 60°, C4–C6–C7 121°, C5–C6–C7 121°, C6–C7–C8 122°, C6–C7–C9 121°, C8–C7–C9 60°, C7–C8–C9 60°, C7–C9–C8 60°

| atom | x (Å) | y (Å) | z (Å) |
| --- | --- | --- | --- |
| Cl1 | -0.828 | -0.013 | -3.499 |
| C2 | -0.828 | -1.509 | -2.630 |
| C3 | -0.788 | -1.582 | -1.302 |
| C4 | -0.736 | -0.453 | -0.367 |
| C5 | -1.353 | -0.605 | 1.005 |
| C6 | 0.136 | -0.576 | 0.861 |
| C7 | 0.935 | 0.583 | 1.357 |
| C8 | 0.613 | 1.993 | 0.956 |
| C9 | 1.856 | 1.327 | 0.432 |
| H10 | -0.863 | -2.375 | -3.271 |
| H11 | -0.787 | -2.580 | -0.876 |
| H12 | -0.808 | 0.524 | -0.822 |
| H13 | -1.824 | 0.273 | 1.421 |
| H14 | -1.837 | -1.544 | 1.234 |
| H15 | 0.634 | -1.533 | 0.956 |
| H16 | 1.285 | 0.466 | 2.375 |
| H17 | -0.194 | 2.165 | 0.260 |
| H18 | 0.727 | 2.760 | 1.706 |
| H19 | 2.812 | 1.657 | 0.811 |
| H20 | 1.850 | 1.024 | -0.605 |

# OCC[C@H]1O[C@H]1c1ccncc1

Bonds of each atom but hydrogen, with their lengths:
O1: C2 1.414, H13 0.961
C2: O1 1.414, C3 1.524, H14 1.088, H15 1.097
C3: C2 1.524, C4 1.502, H16 1.091, H17 1.089
C4: C3 1.502, O5 1.442, C6 1.474, H18 1.086
O5: C4 1.442, C6 1.427
C6: C4 1.474, O5 1.427, C7 1.483, H19 1.084
C7: C6 1.483, C8 1.391, C12 1.392
C8: C7 1.391, C9 1.390, H20 1.080
C9: C8 1.390, N10 1.335, H21 1.082
N10: C9 1.335, C11 1.336
C11: N10 1.336, C12 1.387, H22 1.084
C12: C7 1.392, C11 1.387, H23 1.082

Angles: O1–C2–C3 112°, C2–C3–C4 111°, C3–C4–O5 117°, C3–C4–C6 124°, O5–C4–C6 59°, C4–O5–C6 62°, C4–C6–O5 60°, C4–C6–C7 123°, O5–C6–C7 117°, C6–C7–C8 122°, C6–C7–C12 120°, C8–C7–C12 118°, C7–C8–C9 119°, C8–C9–N10 124°, C9–N10–C11 117°, N10–C11–C12 124°, C7–C12–C11 119°

| atom | x (Å) | y (Å) | z (Å) |
| --- | --- | --- | --- |
| O1 | -2.267 | 1.697 | 1.197 |
| C2 | -2.651 | 1.391 | -0.129 |
| C3 | -1.620 | 0.521 | -0.839 |
| C4 | -0.371 | 1.295 | -1.150 |
| O5 | 0.305 | 1.921 | -0.041 |
| C6 | 0.985 | 0.883 | -0.746 |
| C7 | 1.262 | -0.375 | -0.011 |
| C8 | 0.749 | -0.627 | 1.257 |
| C9 | 1.056 | -1.835 | 1.873 |
| N10 | 1.818 | -2.782 | 1.322 |
| C11 | 2.308 | -2.525 | 0.106 |
| C12 | 2.067 | -1.351 | -0.592 |
| H13 | -1.378 | 2.060 | 1.160 |
| H14 | -3.597 | 0.859 | -0.057 |
| H15 | -2.829 | 2.307 | -0.705 |
| H16 | -2.035 | 0.161 | -1.782 |
| H17 | -1.401 | -0.344 | -0.215 |
| H18 | -0.435 | 1.952 | -2.012 |
| H19 | 1.806 | 1.239 | -1.358 |
| H20 | 0.128 | 0.102 | 1.756 |
| H21 | 0.671 | -2.051 | 2.861 |
| H22 | 2.929 | -3.300 | -0.328 |
| H23 | 2.505 | -1.200 | -1.570 |

# C=C[C@H](S/C=C\CC(=O)O)c1ccc(N)cc1

Bonds of each atom but hydrogen, with their lengths:
C1: C2 1.332, H18 1.079, H19 1.083
C2: C1 1.332, C3 1.496, H20 1.084
C3: C2 1.496, S4 1.837, C11 1.506, H21 1.091
S4: C3 1.837, C5 1.750
C5: S4 1.750, C6 1.337, H22 1.083
C6: C5 1.337, C7 1.494, H23 1.081
C7: C6 1.494, C8 1.503, H24 1.095, H25 1.092
C8: C7 1.503, O9 1.203, O10 1.349
O9: C8 1.203
O10: C8 1.349, H26 0.965
C11: C3 1.506, C12 1.392, C17 1.395
C12: C11 1.392, C13 1.388, H27 1.082
C13: C12 1.388, C14 1.395, H28 1.083
C14: C13 1.395, N15 1.396, C16 1.396
N15: C14 1.396, H29 1.006, H30 1.006
C16: C14 1.396, C17 1.387, H31 1.082
C17: C11 1.395, C16 1.387, H32 1.083

Angles: C1–C2–C3 124°, C2–C3–S4 111°, C2–C3–C11 113°, S4–C3–C11 107°, C3–S4–C5 101°, S4–C5–C6 123°, C5–C6–C7 124°, C6–C7–C8 113°, C7–C8–O9 126°, C7–C8–O10 111°, O9–C8–O10 123°, C3–C11–C12 120°, C3–C11–C17 121°, C12–C11–C17 118°, C11–C12–C13 121°, C12–C13–C14 120°, C13–C14–N15 121°, C13–C14–C16 119°, N15–C14–C16 121°, C14–C16–C17 121°, C11–C17–C16 121°

| atom | x (Å) | y (Å) | z (Å) |
| --- | --- | --- | --- |
| C1 | 0.241 | -3.132 | -1.558 |
| C2 | 0.731 | -1.911 | -1.349 |
| C3 | 0.315 | -1.037 | -0.209 |
| S4 | -0.584 | 0.444 | -0.820 |
| C5 | -1.953 | -0.310 | -1.608 |
| C6 | -3.133 | 0.296 | -1.772 |
| C7 | -3.446 | 1.665 | -1.263 |
| C8 | -4.909 | 1.862 | -0.978 |
| O9 | -5.793 | 1.082 | -1.216 |
| O10 | -5.137 | 3.066 | -0.414 |
| C11 | 1.481 | -0.537 | 0.603 |
| C12 | 1.595 | -0.866 | 1.951 |
| C13 | 2.669 | -0.423 | 2.710 |
| C14 | 3.660 | 0.373 | 2.136 |
| N15 | 4.771 | 0.777 | 2.879 |
| C16 | 3.551 | 0.707 | 0.785 |
| C17 | 2.476 | 0.258 | 0.033 |
| H18 | 0.571 | -3.734 | -2.391 |
| H19 | -0.496 | -3.561 | -0.891 |
| H20 | 1.467 | -1.493 | -2.026 |
| H21 | -0.368 | -1.584 | 0.442 |
| H22 | -1.776 | -1.299 | -2.012 |
| H23 | -3.917 | -0.220 | -2.309 |
| H24 | -3.160 | 2.439 | -1.983 |
| H25 | -2.880 | 1.888 | -0.356 |
| H26 | -6.090 | 3.122 | -0.276 |
| H27 | 0.834 | -1.479 | 2.416 |
| H28 | 2.740 | -0.697 | 3.755 |
| H29 | 5.214 | 1.614 | 2.539 |
| H30 | 4.609 | 0.828 | 3.871 |
| H31 | 4.313 | 1.320 | 0.323 |
| H32 | 2.406 | 0.540 | -1.010 |

# CC(=O)COC(=O)/C=C/S

Bonds of each atom but hydrogen, with their lengths:
C1: C2 1.503, H11 1.085, H12 1.090, H13 1.091
C2: C1 1.503, O3 1.206, C4 1.521
O3: C2 1.206
C4: C2 1.521, O5 1.414, H14 1.088, H15 1.090
O5: C4 1.414, C6 1.351
C6: O5 1.351, O7 1.207, C8 1.469
O7: C6 1.207
C8: C6 1.469, C9 1.337, H16 1.080
C9: C8 1.337, S10 1.734, H17 1.084
S10: C9 1.734, H18 1.338

Angles: C1–C2–O3 124°, C1–C2–C4 115°, O3–C2–C4 121°, C2–C4–O5 112°, C4–O5–C6 114°, O5–C6–O7 123°, O5–C6–C8 111°, O7–C6–C8 126°, C6–C8–C9 119°, C8–C9–S10 127°

| atom | x (Å) | y (Å) | z (Å) |
| --- | --- | --- | --- |
| C1 | -0.640 | 1.344 | 3.016 |
| C2 | 0.039 | 1.057 | 1.706 |
| O3 | 0.264 | 1.900 | 0.874 |
| C4 | 0.441 | -0.395 | 1.494 |
| O5 | 0.903 | -0.631 | 0.179 |
| C6 | -0.073 | -0.599 | -0.755 |
| O7 | -1.243 | -0.486 | -0.481 |
| C8 | 0.496 | -0.735 | -2.103 |
| C9 | -0.324 | -0.725 | -3.159 |
| S10 | 0.111 | -0.858 | -4.832 |
| H11 | -0.687 | 2.416 | 3.179 |
| H12 | -0.119 | 0.858 | 3.841 |
| H13 | -1.652 | 0.938 | 2.980 |
| H14 | 1.273 | -0.630 | 2.155 |
| H15 | -0.402 | -1.043 | 1.736 |
| H16 | 1.569 | -0.827 | -2.190 |
| H17 | -1.390 | -0.621 | -2.995 |
| H18 | 1.432 | -0.962 | -4.645 |